Electron affinities of radicals (computed, isolated molecules, 298.15 K, from a machine-learned potential, ±0.5 kcal/mol)

radical,anion,electron affinity (kcal/mol)
[CH2]C(=O)Nc1cscc1C(C)=O,[CH2-]C(=O)Nc1cscc1C(C)=O,42.4
CCc1ccc(C[O])nn1,CCc1ccc(C[O-])nn1,54.7
[CH2]C(=O)c1cscc1NC(C)=O,[CH2-]C(=O)c1cscc1NC(C)=O,61.1
[O]CC(CO)c1ccco1,[O-]CC(CO)c1ccco1,64.5
NCC1=NC=C(NC(=O)N(C(=O)CCl)c2ccccc2)[N]1,NCc1ncc(NC(=O)N(C(=O)CCl)c2ccccc2)[n-]1,65.8
NCc1ncc(NC(=O)N(C(=O)[CH]Cl)c2ccccc2)[nH]1,NCc1ncc(NC(=O)N(C(=O)[CH-]Cl)c2ccccc2)[nH]1,66.6
CC(=O)[N]c1cscc1C(C)=O,CC(=O)[N-]c1cscc1C(C)=O,69.1
[O]C(=O)C1CCCC(c2ccccc2)O1,O=C([O-])C1CCCC(c2ccccc2)O1,85.9